Geometry (calculated, isolated molecules, Å, at the energy minimum):

CC(=O)Oc1c(C)cccc1Cl, C9H9ClO2:

21
C9H9ClO2
H 3.6588 -0.0833 0.8937
C 1.9932 -0.7251 2.1060
H -1.9145 2.2700 -2.9276
C 0.6197 -0.9373 2.1496
Cl 2.5237 0.5733 -1.6248
C 2.5954 -0.2614 0.9451
C 0.4374 -0.2416 -0.1242
H -1.9836 -1.5818 0.2788
C -1.6671 -0.8958 1.0634
H 2.5979 -0.9183 2.9801
H -1.9792 -1.2978 2.0241
O -0.3219 -0.0614 -1.2696
H -2.1842 0.0508 0.9038
O -0.6771 2.0864 -0.6780
C -1.5204 1.2708 -2.7853
H -0.8230 1.0216 -3.5821
C 1.8070 -0.0187 -0.1718
H -2.3259 0.5396 -2.8085
H 0.1575 -1.2929 3.0604
C -0.1812 -0.6958 1.0370
C -0.8124 1.1989 -1.4698

Rotational constants (GHz): 1.073, 0.804, 0.512

CC(=O)Oc1cccc(C(C)C)c1N, C11H15NO2:

29
C11H15NO2
H 3.6069 0.1795 -0.7738
H 0.8134 -3.1348 -2.3172
H -0.8368 -3.1909 -2.9156
H 0.1788 4.3806 2.8253
C 0.7318 1.1042 0.7265
C -0.8718 -2.9287 -0.1780
C -0.0706 -2.5282 -2.5143
C 0.3461 -0.8024 -0.6914
C 1.6986 -0.7759 -1.0219
H -1.8951 1.0871 0.6033
C 2.5629 0.1773 -0.4976
C -0.7568 3.8657 2.6168
H 2.0878 -1.5104 -1.7112
H 2.7106 1.8724 0.8334
H -2.0695 -0.4753 0.1087
O 0.3385 2.0017 1.7259
H -1.6089 -3.6461 -0.5398
C -0.5820 -1.8647 -1.2416
O -1.1443 3.0453 0.3863
H -1.5373 4.5846 2.3978
C 2.0720 1.1236 0.3878
H -1.2407 -2.4894 0.7478
H 0.1804 -1.7928 -3.2775
H -1.5252 -1.3731 -1.5046
H -1.0141 3.2792 3.4957
H 0.0455 -3.4704 0.0550
N -1.4908 0.1621 0.6293
C -0.1588 0.1626 0.2040
C -0.5705 2.9572 1.4408

Rotational constants (GHz): 1.351, 0.427, 0.361

CC(=O)Oc1cccc(F)c1O, C8H7FO3:

19
C8H7FO3
F 1.4003 -0.9404 -3.1822
C -0.6784 -2.5463 -0.7119
O -0.6642 0.7725 0.7745
O 1.0370 1.1482 -1.5633
H -1.1696 3.0234 1.8895
O 1.4419 1.5240 1.0684
C 0.2679 1.5586 1.3457
C 0.4827 -0.0382 -1.2308
C -0.3592 2.4669 2.3543
H 1.4108 1.5209 -0.7505
H -1.4831 -1.6002 1.0515
H -1.1242 -3.5080 -0.5095
H 0.2670 -3.1597 -2.5617
H 0.3905 3.1433 2.7467
C -0.8768 -1.4919 0.1648
C -0.3038 -0.2556 -0.0992
C 0.6550 -1.1258 -2.0894
C 0.0914 -2.3625 -1.8556
H -0.7850 1.8708 3.1588

Rotational constants (GHz): 1.857, 0.668, 0.518

CC(=O)Oc1cccc(S)c1C(N)=O, C9H9NO3S:

23
C9H9NO3S
O -1.8959 -1.0890 -2.0054
C -1.6952 -1.1924 1.0592
H 0.3823 -1.8251 -2.6876
H 0.4297 1.8949 2.0523
C -0.1700 0.5691 0.4921
H -0.8990 0.6767 3.7769
N 0.3269 -1.4220 -1.7695
H -2.2833 -1.2580 3.1157
H 1.1262 -1.4374 -1.1597
C -0.8857 -1.0287 -1.3245
H 2.3167 2.9830 -1.3018
C -1.6739 -0.7501 2.3819
C -0.8999 0.3409 2.7501
C 1.8154 1.0099 -0.6858
H 1.8834 1.8923 -2.6085
C 2.4213 1.9634 -1.6651
H 3.4666 1.7171 -1.8095
S -2.6833 -2.6101 0.7072
C -0.9097 -0.5403 0.0958
O 0.5133 1.3206 -0.4668
H -2.9012 -2.3141 -0.5809
C -0.1530 1.0218 1.7994
O 2.3683 0.0777 -0.1653

Rotational constants (GHz): 1.008, 0.490, 0.368

CC(=O)Oc1cccc([N+](=O)[O-])c1C(C)(C)C, C12H15NO4:

32
C12H15NO4
N 1.0825 -2.7359 -1.2472
C 0.0235 -0.6466 -0.3315
C -0.0761 -1.9840 -0.7458
O 1.4356 -3.7243 -0.6254
H 2.8690 -1.3628 -0.7157
C -1.2549 -2.7079 -0.8267
C 1.2587 1.0350 1.1207
H 1.7714 0.3267 -2.2328
H -1.2141 -3.7437 -1.1290
C -2.4369 -0.7353 -0.2156
C 2.5338 -0.8195 0.1608
H 3.3734 -0.2085 0.4876
C 1.3447 0.1153 -0.1143
C 1.6415 0.9609 -1.3571
O 1.5772 -2.3452 -2.2957
O -2.1978 0.9912 2.1580
O -1.3054 1.3172 0.1063
H -3.3521 -0.1979 -0.0189
H 2.2696 1.2994 1.4264
H 0.7736 0.5374 1.9612
H 2.3102 -1.5278 0.9588
C -1.8480 1.7363 1.2891
H -2.4632 3.5484 2.1971
H -3.3872 -2.6178 -0.6075
C -2.4548 -2.0777 -0.5458
H 2.5593 1.5302 -1.2015
H -2.3674 3.6093 0.4136
C -1.2314 -0.0532 -0.1204
H 0.8301 1.6627 -1.5486
C -1.9067 3.2313 1.3228
H 0.7348 1.9597 0.9066
H -0.8932 3.6271 1.3705

Rotational constants (GHz): 0.792, 0.375, 0.291

CC(=O)Oc1cccc([N+](=O)[O-])c1N, C8H8N2O4:

22
C8H8N2O4
C 2.4432 -0.4281 0.5985
C -0.5196 2.0691 -1.3442
C -0.3674 -0.8032 0.4841
H 3.5105 -0.2797 0.6435
C 1.8235 -1.2980 1.4681
N -0.1301 -2.4430 2.3445
H -2.4769 2.2000 -2.1581
O 0.1245 2.7512 -0.6044
O 0.6112 -2.9727 3.1564
C -1.4719 2.5425 -2.3974
O -0.4819 0.6960 -1.3379
C 0.4414 -1.4897 1.4084
C 0.3170 0.0725 -0.3853
C 1.6757 0.2608 -0.3444
N -1.7215 -0.8826 0.3921
H -2.1717 -1.6358 0.8789
H 2.3800 -1.8511 2.2069
H -2.1314 -0.5205 -0.4482
O -1.3381 -2.6822 2.2761
H 2.1324 0.9504 -1.0379
H -1.1977 2.1190 -3.3606
H -1.4513 3.6249 -2.4391

Rotational constants (GHz): 1.517, 0.427, 0.351